**Heats of reaction (computed, gas phase, 298.15 K, from a machine-learned potential, ±3 kJ/mol)**

reaction: type, heat of reaction (kJ/mol)
C1CC2CNCOC2C1 + ClCl → ClC1NCOC2CCCC12 + Cl: chlorination of a saturated carbon, -134.6
C1CC2CNCSC2C1 + OO → O=S1CNCC2CCCC21 + O: oxidation of the sulfur atom with hydrogen peroxide, -222.4
C1CC2CNCSC2S1 + ClCl → ClC1NCC2CCSC2S1 + Cl: chlorination of a saturated carbon, -134.3
C1CC2CNOC2C1 + ClCl → ClC1CCC2ONCC12 + Cl: chlorination of a saturated carbon, -126.3
C1CC2COC(Nc3nn[nH]n3)C2CCS1 + ClCl → ClC1OC(Nc2nn[nH]n2)C2CCSCCC12 + Cl: chlorination of a saturated carbon, -137.7
C1CC2COC2C1 + ClCl → ClC1CCC2OCC12 + Cl: chlorination of a saturated carbon, -131.4